# Computed deprotonation enthalpies (isolated molecules, 298.15 K, ±0.5 kcal/mol)

## CC(CCC=O)C(N)=O

| ion formed | atom | deprotonation enthalpy (kcal/mol) |
| --- | --- | --- |
| CC(C[CH-]C=O)C(N)=O | C | 348.2 |
| CC(CCC=O)C([NH-])=O | N | 353.8 |
| C[C-](CCC=O)C(N)=O | C | 370.4 |

## CC(C=O)CC=O

| ion formed | atom | deprotonation enthalpy (kcal/mol) |
| --- | --- | --- |
| CC(C=O)[CH-]C=O | C | 352.6 |
| C[C-](C=O)CC=O | C | 353.7 |

## COP(=O)(O)OCCO

| ion formed | atom | deprotonation enthalpy (kcal/mol) |
| --- | --- | --- |
| COP(=O)([O-])OCCO | O | 323.2 |

## CSc1ncc[nH]1

| ion formed | atom | deprotonation enthalpy (kcal/mol) |
| --- | --- | --- |
| CSc1ncc[n-]1 | N | 344.8 |

## CCC(C)(C)CN

| ion formed | atom | deprotonation enthalpy (kcal/mol) |
| --- | --- | --- |
| CCC(C)(C)C[NH-] | N | 393.5 |

## N#CCSCF

| ion formed | atom | deprotonation enthalpy (kcal/mol) |
| --- | --- | --- |
| N#C[CH-]SCF | C | 351.9 |

## C=CCOCC=CN

| ion formed | atom | deprotonation enthalpy (kcal/mol) |
| --- | --- | --- |
| C=CCOCC=C[NH-] | N | 366.4 |

## CCC1CCCC(S)C1

| ion formed | atom | deprotonation enthalpy (kcal/mol) |
| --- | --- | --- |
| CCC1CCCC([S-])C1 | S | 352.6 |

## C=Cc1cocc1O

| ion formed | atom | deprotonation enthalpy (kcal/mol) |
| --- | --- | --- |
| C=Cc1cocc1[O-] | O | 348.5 |